Computed effects of one substituent (gas phase, 298.15 K, from a machine-learned potential, ±0.5 kcal/mol)

**Bond dissociation enthalpy**

substituent: molecule, product, bond dissociation enthalpy (kcal/mol)
fluoro: COCCF, CO[CH]CF + [H], 93.6
mercapto: COCCS, CO[CH]CS + [H], 93.8
phenoxy: COCCOc1ccccc1, CO[CH]COc1ccccc1 + [H], 94.9
H: CCOC, C[CH]OC + [H], 95.0
hydroperoxy: COCCOO, CO[CH]COO + [H], 95.5
methoxycarbonyl: COCCC(=O)OC, CO[CH]CC(=O)OC + [H], 95.7
cyano: COCCC#N, CO[CH]CC#N + [H], 95.9
ethynyl: C#CCCOC, C#CC[CH]OC + [H], 96.0

substituent: molecule, product, bond dissociation enthalpy (kcal/mol)
phenyl: CC(=O)c1nc(-c2ccccc2)cs1, CC(=O)c1nc(-c2ccccc2)[c]s1 + [H], 117.6
cyclopropyl: CC(=O)c1nc(C2CC2)cs1, CC(=O)c1nc(C2CC2)[c]s1 + [H], 117.8
dimethylamino: CC(=O)c1nc(N(C)C)cs1, CC(=O)c1nc(N(C)C)[c]s1 + [H], 118.2
aminomethyl: CC(=O)c1nc(CN)cs1, CC(=O)c1nc(CN)[c]s1 + [H], 118.2
H: CC(=O)c1nccs1, CC(=O)c1nc[c]s1 + [H], 118.5
chloro: CC(=O)c1nc(Cl)cs1, CC(=O)c1nc(Cl)[c]s1 + [H], 119.9
acetyl: CC(=O)c1csc(C(C)=O)n1, CC(=O)c1[c]sc(C(C)=O)n1 + [H], 119.9
carboxy: CC(=O)c1nc(C(=O)O)cs1, CC(=O)c1nc(C(=O)O)[c]s1 + [H], 120.3

**Deprotonation enthalpy**

substituent: molecule, product, deprotonation enthalpy (kcal/mol)
4-chlorophenyl: NC(O)([SiH3])Cc1ccc(Cl)cc1, NC([O-])([SiH3])Cc1ccc(Cl)cc1, 354.0
phenoxy: NC(O)([SiH3])COc1ccccc1, NC([O-])([SiH3])COc1ccccc1, 355.7
acetoxy: CC(=O)OCC(N)(O)[SiH3], CC(=O)OCC(N)([O-])[SiH3], 356.7
4-methylphenyl: Cc1ccc(CC(N)(O)[SiH3])cc1, Cc1ccc(CC(N)([O-])[SiH3])cc1, 358.3
2-furyl: NC(O)([SiH3])Cc1ccco1, NC([O-])([SiH3])Cc1ccco1, 358.3
4-aminophenyl: Nc1ccc(CC(N)(O)[SiH3])cc1, Nc1ccc(CC(N)([O-])[SiH3])cc1, 359.6
methoxy: COCC(N)(O)[SiH3], COCC(N)([O-])[SiH3], 360.5
H: CC(N)(O)[SiH3], CC(N)([O-])[SiH3], 362.4